## Conformers of CN([C@@H]1CCCc2cncnc21)[C@H]1NCC[C@@H]2CCCN[C@@H]21 (computed, gas phase, atoms numbered as in the SMILES, hydrogens last, ±0.004 eV)

conformer  shape                                                                                                                                          relative energy (eV)
1          C1-N2-C3-C4 59°; C1-N2-C13-N14 -53°; N2 on C13 equatorial; C18 on C17 axial; N21 on C22 equatorial; C16 on C17 equatorial; C13 on C22 axial    0.000
2          C1-N2-C3-C4 -66°; C1-N2-C13-N14 -70°; N2 on C13 equatorial; C18 on C17 axial; N21 on C22 equatorial; C16 on C17 equatorial; C13 on C22 axial   0.043
3          C1-N2-C3-C4 -69°; C1-N2-C13-N14 -58°                                                                                                           0.074
4          C1-N2-C3-C4 -161°; C1-N2-C13-N14 -88°; N2 on C13 equatorial; C18 on C17 axial; N21 on C22 equatorial; C16 on C17 equatorial; C13 on C22 axial  0.148
5          C1-N2-C3-C4 -14°; C1-N2-C13-N14 -73°; N2 on C13 equatorial; C18 on C17 axial; N21 on C22 equatorial; C16 on C17 equatorial; C13 on C22 axial   0.216